Calculated positions (bohr) and forces (hartree/bohr, ±0.00018), distorted molecules. Atoms in the order of the SMILES, hydrogens last

# CS[C@H](O)C(=O)COC(F)(F)F

Energy above the relaxed shape: 0.0680 hartree

atom x y z Fx Fy Fz
C1 -3.960 -0.816 -3.591 -0.0361 0.0033 0.0406
S2 -3.152 -2.000 -0.491 0.0004 0.0307 0.0008
C3 -2.359 1.246 0.995 0.0502 -0.0828 0.0627
O4 -4.028 3.104 1.074 -0.0231 0.0018 -0.0002
C5 0.184 1.891 -0.273 -0.0339 -0.0531 0.0572
O6 0.046 3.631 -1.626 0.0173 0.0592 -0.0572
C7 2.600 0.389 0.274 0.0385 0.0588 -0.0510
O8 2.517 -0.839 2.525 -0.0454 0.0069 0.0380
C9 4.279 -2.640 3.007 -0.0076 0.1310 0.0021
F10 4.246 -4.058 1.162 0.0213 -0.0951 -0.0544
F11 3.772 -3.574 5.175 0.0109 -0.0221 0.0166
F12 6.461 -1.233 2.959 0.0146 -0.0325 0.0175
H13 -4.597 -2.347 -4.644 -0.0072 -0.0257 -0.0214
H14 -2.630 0.242 -4.477 0.0554 0.0189 -0.0269
H15 -5.470 0.551 -3.486 -0.0146 -0.0018 0.0085
H16 -1.988 0.647 3.020 -0.0017 0.0008 -0.0238
H17 -3.496 4.040 -0.323 -0.0015 0.0362 -0.0315
H18 4.155 2.073 0.194 -0.0305 -0.0409 0.0065
H19 3.047 -0.819 -1.408 -0.0071 0.0065 0.0158

# NC(=S)NCc1ccccc1

Energy above the relaxed shape: 0.0727 hartree

atom x y z Fx Fy Fz
N1 -4.089 1.417 -1.847 0.1483 -0.1053 -0.0338
C2 -2.477 2.022 -3.868 -0.0497 0.0270 -0.0038
S3 -3.431 4.294 -6.012 0.0137 -0.0218 0.0206
N4 -0.363 0.723 -4.071 0.0420 -0.0027 -0.0450
C5 0.199 -1.599 -2.573 0.0134 0.0493 -0.0441
C6 0.924 -1.056 0.012 -0.0098 -0.0255 0.0686
C7 2.204 1.182 0.667 0.0193 -0.0022 0.0639
C8 2.932 1.679 3.262 -0.0632 -0.0962 -0.0197
C9 2.098 -0.240 5.184 0.0293 0.0595 -0.0326
C10 0.769 -2.361 4.640 0.0006 0.0009 -0.1086
C11 0.227 -2.920 1.928 0.0430 0.0989 0.0294
H12 -5.304 2.583 -1.698 -0.1037 0.0938 0.0257
H13 -3.161 0.532 -0.362 -0.0226 0.0171 -0.0095
H14 0.748 1.120 -5.810 -0.0379 -0.0119 0.0560
H15 1.773 -2.217 -3.611 0.0251 -0.0209 -0.0092
H16 -1.258 -2.880 -2.895 -0.0276 -0.0244 0.0053
H17 2.839 2.574 -0.625 -0.0027 0.0060 -0.0188
H18 3.891 3.305 3.785 0.0162 0.0254 0.0091
H19 2.638 0.193 7.063 0.0018 0.0005 0.0170
H20 0.271 -3.766 5.866 -0.0117 -0.0267 0.0384
H21 -0.905 -4.372 1.342 -0.0237 -0.0406 -0.0088